Computed isomers of C16H17NO (gas phase, 298.15 K, ±1.2 kJ/mol):

isomer	enthalpy above the lowest of these (kJ/mol)
COc1ccc(-c2cccc(/C=C/CN)c2)cc1	0
COc1ccc(-c2cccc(/C=C\CN)c2)cc1	8